Calculated conformers (isolated molecules, atoms numbered as in the SMILES, hydrogens last, ±0.4 kJ/mol)

**O=C(O)[C@@H]1CC[C@@]2(S)NC[C@]2(Cc2cnccn2)C1**

conformer	shape	ΔE (kJ/mol)
1	O1-C2-O3-H20 0°; O1-C2-C4-C5 1°; C6-C7-S8-H26 65°; C10-C11-C12-C13 -82°; C11-C12-C13-C14 96°; C2 on C4 equatorial; S8 on C7 axial; N9 on C7 equatorial; C10 on C11 equatorial; C12 on C11 axial	0.0
2	O1-C2-O3-H20 1°; O1-C2-C4-C5 13°; C6-C7-S8-H26 62°; C10-C11-C12-C13 -89°; C11-C12-C13-C14 -122°; C2 on C4 equatorial; S8 on C7 axial; N9 on C7 equatorial; C10 on C11 equatorial; C12 on C11 axial	2.5
3	O1-C2-O3-H20 -1°; O1-C2-C4-C5 120°; C6-C7-S8-H26 -174°; C10-C11-C12-C13 -90°; C11-C12-C13-C14 -123°; C2 on C4 equatorial; S8 on C7 axial; N9 on C7 equatorial; C10 on C11 equatorial; C12 on C11 axial	4.1
4	O1-C2-O3-H20 0°; O1-C2-C4-C5 8°; C6-C7-S8-H26 178°; C10-C11-C12-C13 37°; C11-C12-C13-C14 -89°; C2 on C4 equatorial; S8 on C7 axial; N9 on C7 equatorial; C10 on C11 equatorial; C12 on C11 axial	12.6
5	O1-C2-O3-H20 1°; O1-C2-C4-C5 9°; C6-C7-S8-H26 176°; C10-C11-C12-C13 28°; C11-C12-C13-C14 102°; C2 on C4 equatorial; S8 on C7 axial; N9 on C7 equatorial; C10 on C11 equatorial; C12 on C11 axial	13.8

**O=C(O)[C@@H]1CC[C@]2(S)NC[C@@]2(Cc2cnccn2)C1**

conformer	shape	ΔE (kJ/mol)
1	O1-C2-O3-H20 2°; O1-C2-C4-C5 9°; C6-C7-S8-H26 -63°; C10-C11-C12-C13 88°; C11-C12-C13-C14 141°	0.0
2	O1-C2-O3-H20 2°; O1-C2-C4-C5 10°; C6-C7-S8-H26 177°; C10-C11-C12-C13 88°; C11-C12-C13-C14 140°	0.7
3	O1-C2-O3-H20 2°; O1-C2-C4-C5 -8°; C6-C7-S8-H26 41°; C10-C11-C12-C13 83°; C11-C12-C13-C14 -19°; C2 on C4 axial; S8 on C7 axial; N9 on C7 equatorial; C10 on C11 equatorial; C12 on C11 axial	11.5
4	O1-C2-O3-H20 -1°; O1-C2-C4-C5 -115°; C6-C7-S8-H26 170°; C10-C11-C12-C13 85°; C11-C12-C13-C14 134°	13.8
5	O1-C2-O3-H20 0°; O1-C2-C4-C5 140°; C6-C7-S8-H26 -60°; C10-C11-C12-C13 72°; C11-C12-C13-C14 -97°	14.6

**O=C(O)[C@@H]1CC[C@@H]2[C@@H](CC1)[C@H](NS(=O)(=O)c1ccon1)C[C@@H]2O**

conformer	shape	ΔE (kJ/mol)
1	O1-C2-O3-H24 -1°; O1-C2-C4-C5 102°; C8-C11-N12-S13 159°; C11-N12-S13-O14 160°; N12-S13-C16-C17 -103°	0.0
2	O1-C2-O3-H24 1°; O1-C2-C4-C5 25°; C8-C11-N12-S13 89°; C11-N12-S13-O14 40°; N12-S13-C16-C17 146°	1.4
3	O1-C2-O3-H24 0°; O1-C2-C4-C5 123°; C8-C11-N12-S13 159°; C11-N12-S13-O14 178°; N12-S13-C16-C17 154°	5.5
4	O1-C2-O3-H24 0°; O1-C2-C4-C5 -102°; C8-C11-N12-S13 160°; C11-N12-S13-O14 43°; N12-S13-C16-C17 160°	6.2
5	O1-C2-O3-H24 0°; O1-C2-C4-C5 118°; C8-C11-N12-S13 -26°; C11-N12-S13-O14 -172°; N12-S13-C16-C17 135°	7.2

**O=C(O)[C@@H]1CC[C@@H]2[C@H](CC1)[C@@H](NS(=O)(=O)c1ccon1)C[C@@H]2O**

conformer	shape	ΔE (kJ/mol)
1	O1-C2-O3-H24 0°; O1-C2-C4-C5 18°; C8-C11-N12-S13 -86°; C11-N12-S13-O14 -37°; N12-S13-C16-C17 -147°	0.0
2	O1-C2-O3-H24 1°; O1-C2-C4-C5 27°; C8-C11-N12-S13 -157°; C11-N12-S13-O14 -42°; N12-S13-C16-C17 -160°	1.9
3	O1-C2-O3-H24 1°; O1-C2-C4-C5 26°; C8-C11-N12-S13 -157°; C11-N12-S13-O14 39°; N12-S13-C16-C17 147°	3.2
4	O1-C2-O3-H24 0°; O1-C2-C4-C5 -114°; C8-C11-N12-S13 44°; C11-N12-S13-O14 167°; N12-S13-C16-C17 148°	6.0
5	O1-C2-O3-H24 1°; O1-C2-C4-C5 29°; C8-C11-N12-S13 -152°; C11-N12-S13-O14 -163°; N12-S13-C16-C17 94°	6.9

**O=C(O)[C@@H]1CC[C@@H]2[C@H](CC1)[C@@H](NS(=O)(=O)c1ccon1)C[C@H]2O**

conformer	shape	ΔE (kJ/mol)
1	O1-C2-O3-H24 1°; O1-C2-C4-C5 24°; C8-C11-N12-S13 -163°; C11-N12-S13-O14 164°; N12-S13-C16-C17 165°; hydrogen bond N12-H···O23 2.24 Å; hydrogen bond O23-H···N20 2.15 Å	0.0
2	O1-C2-O3-H24 -1°; O1-C2-C4-C5 103°; C8-C11-N12-S13 -92°; C11-N12-S13-O14 -39°; N12-S13-C16-C17 -145°	3.4
3	O1-C2-O3-H24 -1°; O1-C2-C4-C5 101°; C8-C11-N12-S13 -157°; C11-N12-S13-O14 -44°; N12-S13-C16-C17 -157°	8.8
4	O1-C2-O3-H24 0°; O1-C2-C4-C5 -109°; C8-C11-N12-S13 -120°; C11-N12-S13-O14 42°; N12-S13-C16-C17 166°	9.6
5	O1-C2-O3-H24 0°; O1-C2-C4-C5 -113°; C8-C11-N12-S13 -149°; C11-N12-S13-O14 -161°; N12-S13-C16-C17 99°	14.1

**O=C(O)[C@@H]1CC[C@@H]2C[C@@H](Oc3ccsc3)N[C@H]2C1**

conformer	shape	ΔE (kJ/mol)
1	O1-C2-O3-H19 -1°; O1-C2-C4-C5 -5°; C8-C9-O10-C11 -175°; C9-O10-C11-C12 -179°; C2 on C4 axial; C8 on C7 equatorial; N16 on C17 equatorial	0.0
2	O1-C2-O3-H19 -1°; O1-C2-C4-C5 -6°; C8-C9-O10-C11 -79°; C9-O10-C11-C12 -177°; C2 on C4 axial; C8 on C7 equatorial; N16 on C17 equatorial	1.3
3	O1-C2-O3-H19 0°; O1-C2-C4-C5 131°; C8-C9-O10-C11 178°; C9-O10-C11-C12 16°; C2 on C4 axial; C8 on C7 equatorial; N16 on C17 equatorial	6.1
4	O1-C2-O3-H19 1°; O1-C2-C4-C5 139°; C8-C9-O10-C11 -82°; C9-O10-C11-C12 -175°; C2 on C4 axial; C8 on C7 equatorial; N16 on C17 equatorial	8.7
5	O1-C2-O3-H19 1°; O1-C2-C4-C5 135°; C8-C9-O10-C11 -78°; C9-O10-C11-C12 2°; C2 on C4 axial; C8 on C7 equatorial; N16 on C17 equatorial	9.7